Geometry (computed, isolated molecules, Å, at the energy minimum):

48
C20H24N2O2
H 4.7475 -5.7913 0.4087
H 3.8106 -1.9618 -1.1862
H 0.1399 1.3274 -1.1964
H 4.2080 -0.0694 -2.4097
C 4.4898 -0.6079 0.3543
C -5.6931 1.7576 0.6084
H 4.8038 1.4911 0.1491
H -2.6946 4.1385 1.2032
C -3.5339 3.4763 1.0360
C -4.8199 3.9338 1.1786
C -5.9103 3.0670 0.9622
O 4.4356 -5.0781 0.9691
C -4.3766 1.2682 0.4548
C 0.4107 0.4122 -0.6556
H -4.4534 -2.7313 0.3685
C -2.8287 -0.5475 -0.0306
C -5.0040 -2.2148 -0.4190
C 3.8372 -2.9827 0.6390
H 1.4637 -2.1252 -0.3914
C 4.7254 0.6825 -1.8147
H -6.5212 1.0855 0.4418
C 1.8347 -0.0350 -0.7706
C 2.1108 -1.3303 -0.0209
H -4.9996 4.9620 1.4595
O -5.2190 -0.8575 -0.0819
N -0.4464 -0.2125 0.0460
H 2.5032 1.2898 0.7747
H 3.6587 -2.9910 1.7140
H 2.0344 -0.1879 -1.8381
C -1.7390 0.3405 0.1621
C 2.7541 1.0879 -0.2714
H 4.3100 -0.4677 1.4254
H 5.7902 0.4530 -1.8521
H 5.5358 -0.9003 0.2416
N 4.2615 -4.0281 0.0503
H 1.8541 -1.1883 1.0330
C -4.1146 -0.0912 0.0988
H -2.6038 -1.5729 -0.2776
C -3.2766 2.1338 0.6678
H -1.1152 2.3064 0.7066
H -4.4590 -2.3028 -1.3600
C 4.2350 0.7155 -0.3704
C -1.9520 1.6488 0.5114
H -6.9198 3.4355 1.0765
H 2.5622 2.0073 -0.8307
C 3.5812 -1.7375 -0.1424
H -5.9890 -2.6563 -0.5256
H 4.5715 1.6486 -2.2959

Structure: COc1cc(/N=C/[C@H]2C[C@H](C)C[C@@H](/C=N/O)C2)cc2ccccc12

48
C20H24N2O2
H 2.2788 -1.1839 1.1450
H 3.9335 -2.6606 2.2857
C -0.0421 5.1591 0.6270
C 0.5382 -1.9718 2.0918
H -0.6797 4.1862 2.4171
C -1.8164 -1.3907 1.5236
H -3.0014 0.6967 -3.2278
H -0.3233 3.9024 -2.5177
C -2.0607 0.7634 0.7490
H 0.6698 0.8999 -2.7612
H 0.2056 -2.9157 2.5409
H -1.6917 1.9280 2.4918
C 1.9569 -2.1471 1.5568
C 1.4966 -1.6553 -1.4944
C 0.9904 -2.8270 -0.6998
H -0.7846 -3.5603 0.2530
H -0.0946 -0.6104 0.5648
C -0.4175 -2.6083 -0.1432
H 0.3190 6.0382 1.1422
C -0.3930 3.9690 -1.4421
C -1.9330 0.6540 -3.4400
O 1.3649 0.2422 -2.6242
C -1.4434 1.7191 -1.3768
C -2.0054 0.6946 -0.6647
N -2.5606 -0.3568 1.4559
H 0.5300 -1.2200 2.8846
H -2.2327 -2.2489 2.0536
H 0.4978 5.9002 -1.3307
O -1.2459 1.6782 -2.7298
C 0.0613 5.0807 -0.7777
H 0.9626 -3.6796 -1.3869
H -1.7572 0.8537 -4.4919
H 2.5552 -1.6044 -1.7482
C 2.9181 -2.5463 2.6660
C 1.9659 -3.1759 0.4300
C -0.9661 2.8926 -0.7258
H 2.6165 -3.4979 3.1080
C -1.0767 2.9649 0.6861
H 2.9776 -3.2822 0.0297
H 2.9353 -1.7989 3.4590
H -2.3466 -0.2074 -1.1472
C -0.4275 -1.5624 0.9781
H -1.5391 -0.3284 -3.1802
N 0.7026 -0.7391 -1.8813
C -0.5990 4.1277 1.3396
C -1.6324 1.8820 1.4129
H 1.6855 -4.1501 0.8430
H -1.0915 -2.3034 -0.9436

Structure: COc1cc(/N=C\[C@H]2C[C@@H](C)C[C@H](/C=N/O)C2)cc2ccccc12

48
C20H24N2O2
H -4.7879 1.6750 0.9412
H -1.4943 -2.1581 2.2509
C 2.3748 -1.0521 -1.0876
H 5.9559 -0.2356 0.0067
C 3.1038 0.0338 -1.5018
H -1.6477 0.6071 4.8489
C -2.8579 0.2619 2.3156
C -4.4159 0.7937 0.4183
H -2.4996 -0.5459 -1.0201
H -5.0674 -0.0452 0.6699
C -1.4197 -0.0666 2.7283
C -1.0059 -1.0586 0.4555
H -4.5010 0.9748 -0.6532
C 1.0556 -1.2441 -1.5720
H 2.7732 -1.7790 -0.3971
H -0.2853 1.4938 -4.2386
C 2.7432 2.9675 -3.7824
O -0.9708 -1.2228 6.1391
H 5.0251 -1.6054 -0.6415
H 4.2913 2.2466 -2.4973
H -0.4930 -0.5455 -2.8567
C 1.2503 0.7453 -2.9245
H -0.6524 -2.0873 6.4064
C -2.9791 0.4879 0.8124
H -3.2110 1.1445 2.8552
H -0.7976 0.7972 2.4614
N -0.9394 -1.3099 4.7370
N 0.3690 -2.4018 -1.1435
C 0.7131 1.6653 -3.8577
H -3.5072 -0.5711 2.6070
H -2.3528 1.3480 0.5488
C 2.5597 0.9692 -2.4340
C -2.4460 -0.7249 0.0562
C -0.9055 -1.2811 1.9664
O 4.3642 0.3092 -1.0846
H 4.3976 -0.6750 0.7414
H -1.0541 -3.2158 0.0161
C -0.5444 -2.2923 -0.2634
H -3.0880 -1.5880 0.2694
C 0.5052 -0.3748 -2.4757
H 0.1261 -1.4923 2.2505
H 3.3096 3.8244 -4.1185
H 1.0147 3.4431 -4.9892
H -0.3622 -0.2227 0.1713
C 3.2934 2.0921 -2.8789
C -1.3389 -0.2218 4.2131
C 4.9589 -0.6135 -0.1922
C 1.4404 2.7508 -4.2762

Structure: COc1cc(/N=C\[C@H]2C[C@@H](C)C[C@@H](/C=N/O)C2)cc2ccccc12

27
C9H13N3O2
H 2.9221 2.2023 0.1109
N 2.0587 -2.0518 -1.7898
C 1.9785 2.7243 -0.0398
C 1.4905 0.0157 -0.6008
C 0.6216 0.7341 0.2397
H 2.3935 0.4280 -1.0128
H -3.7648 -2.8953 -0.1121
O 3.0938 -1.4889 -2.1284
C 1.1394 -1.2836 -0.8961
H -2.5209 -1.4096 1.4898
H 2.0676 3.7107 0.4043
C -2.8990 -2.3210 -0.4372
H -3.2546 -1.4068 -0.9122
H -1.0268 2.9126 0.6832
H -1.6700 -2.9270 1.2200
N 0.0793 -1.9434 -0.4923
H 1.8132 2.8376 -1.1152
C -0.5316 0.0569 0.6796
C -1.9877 -1.9989 0.7438
N 0.8930 2.0178 0.6097
C -0.1256 2.7884 1.2911
H -0.4059 2.3132 2.2304
H -1.2549 0.5454 1.3134
O 1.7278 -3.1700 -2.1244
C -0.7578 -1.2593 0.3028
H -2.3548 -2.9015 -1.1789
H 0.2754 3.7702 1.5214

Structure: CCc1cc(N(C)C)cc([N+](=O)[O-])n1